## Proton affinities (computed, gas phase, 298.15 K, machine-learned potential, ±2 kJ/mol)

### C=CC(C=O)S(C)(=O)=O

| ion formed | atom | proton affinity (kJ/mol) |
| --- | --- | --- |
| C=CC(C=O)S(C)(=O)=[OH+] | O | 818.2 |
| C=CC(C=[OH+])S(C)(=O)=O | O | 805.2 |

### C=CC(C=O)S(C)=O

| ion formed | atom | proton affinity (kJ/mol) |
| --- | --- | --- |
| C=CC(C=O)S(C)=[OH+] | O | 891.2 |